## Bond dissociation enthalpies, computed (isolated molecules, 298.15 K, machine-learned potential, ±2 kJ/mol)

### Cc1ncccc1O

{"bond": "C-C", "radicals_formed": "methyl radical ([CH3]) + Oc1[c]nccc1", "bond_dissociation_enthalpy_kj_per_mol": 414.0}
{"bond": "C-O", "radicals_formed": "Cc1[c]cccn1 + hydroxyl radical ([OH])", "bond_dissociation_enthalpy_kj_per_mol": 465.3}
{"bond": "C-H", "radicals_formed": "[CH2]c1ncccc1O + hydrogen atom ([H])", "bond_dissociation_enthalpy_kj_per_mol": 380.2}
{"bond": "C-H", "radicals_formed": "Cc1n[c]ccc1O + hydrogen atom ([H])", "bond_dissociation_enthalpy_kj_per_mol": 453.2}
{"bond": "C-H", "radicals_formed": "Cc1nc[c]cc1O + hydrogen atom ([H])", "bond_dissociation_enthalpy_kj_per_mol": 473.5}
{"bond": "C-H", "radicals_formed": "Cc1ncc[c]c1O + hydrogen atom ([H])", "bond_dissociation_enthalpy_kj_per_mol": 472.3}
{"bond": "O-H", "radicals_formed": "Cc1ncccc1[O] + hydrogen atom ([H])", "bond_dissociation_enthalpy_kj_per_mol": 361.9}

### Cc1ncccc1[N+](=O)[O-]

{"bond": "C-C", "radicals_formed": "methyl radical ([CH3]) + O=[N+]([O-])c1[c]nccc1", "bond_dissociation_enthalpy_kj_per_mol": 420.3}
{"bond": "C-H", "radicals_formed": "[CH2]c1ncccc1[N+](=O)[O-] + hydrogen atom ([H])", "bond_dissociation_enthalpy_kj_per_mol": 384.1}
{"bond": "C-H", "radicals_formed": "Cc1n[c]ccc1[N+](=O)[O-] + hydrogen atom ([H])", "bond_dissociation_enthalpy_kj_per_mol": 450.8}
{"bond": "C-H", "radicals_formed": "Cc1nc[c]cc1[N+](=O)[O-] + hydrogen atom ([H])", "bond_dissociation_enthalpy_kj_per_mol": 478.0}
{"bond": "C-H", "radicals_formed": "Cc1ncc[c]c1[N+](=O)[O-] + hydrogen atom ([H])", "bond_dissociation_enthalpy_kj_per_mol": 480.8}
{"bond": "C-N", "radicals_formed": "Cc1[c]cccn1 + O=[N+][O-]", "bond_dissociation_enthalpy_kj_per_mol": 292.5}

### Clc1cccnc1-c1ccccc1

{"bond": "C-Cl", "radicals_formed": "chlorine atom ([Cl]) + [c]1cccnc1-c1ccccc1", "bond_dissociation_enthalpy_kj_per_mol": 386.3}
{"bond": "C-C", "radicals_formed": "Clc1[c]nccc1 + phenyl radical ([c]1ccccc1)", "bond_dissociation_enthalpy_kj_per_mol": 471.5}
{"bond": "C-H", "radicals_formed": "Clc1[c]ccnc1-c1ccccc1 + hydrogen atom ([H])", "bond_dissociation_enthalpy_kj_per_mol": 475.7}
{"bond": "C-H", "radicals_formed": "Clc1c[c]cnc1-c1ccccc1 + hydrogen atom ([H])", "bond_dissociation_enthalpy_kj_per_mol": 474.8}
{"bond": "C-H", "radicals_formed": "Clc1cc[c]nc1-c1ccccc1 + hydrogen atom ([H])", "bond_dissociation_enthalpy_kj_per_mol": 450.2}
{"bond": "C-H", "radicals_formed": "Clc1cccnc1-c1[c]cccc1 + hydrogen atom ([H])", "bond_dissociation_enthalpy_kj_per_mol": 465.4}
{"bond": "C-H", "radicals_formed": "Clc1cccnc1-c1c[c]ccc1 + hydrogen atom ([H])", "bond_dissociation_enthalpy_kj_per_mol": 471.5}
{"bond": "C-H", "radicals_formed": "Clc1cccnc1-c1cc[c]cc1 + hydrogen atom ([H])", "bond_dissociation_enthalpy_kj_per_mol": 471.9}

### Clc1cccnc1Cc1ccccc1

{"bond": "C-Cl", "radicals_formed": "chlorine atom ([Cl]) + [c]1cccnc1Cc1ccccc1", "bond_dissociation_enthalpy_kj_per_mol": 404.6}
{"bond": "C-C", "radicals_formed": "Clc1[c]nccc1 + benzyl radical ([CH2]c1ccccc1)", "bond_dissociation_enthalpy_kj_per_mol": 372.4}
{"bond": "C-C", "radicals_formed": "[CH2]c1ncccc1Cl + phenyl radical ([c]1ccccc1)", "bond_dissociation_enthalpy_kj_per_mol": 385.0}
{"bond": "C-H", "radicals_formed": "Clc1[c]ccnc1Cc1ccccc1 + hydrogen atom ([H])", "bond_dissociation_enthalpy_kj_per_mol": 476.0}
{"bond": "C-H", "radicals_formed": "Clc1c[c]cnc1Cc1ccccc1 + hydrogen atom ([H])", "bond_dissociation_enthalpy_kj_per_mol": 474.7}
{"bond": "C-H", "radicals_formed": "Clc1cc[c]nc1Cc1ccccc1 + hydrogen atom ([H])", "bond_dissociation_enthalpy_kj_per_mol": 451.7}
{"bond": "C-H", "radicals_formed": "Clc1cccnc1[CH]c1ccccc1 + hydrogen atom ([H])", "bond_dissociation_enthalpy_kj_per_mol": 345.8}
{"bond": "C-H", "radicals_formed": "Clc1cccnc1Cc1[c]cccc1 + hydrogen atom ([H])", "bond_dissociation_enthalpy_kj_per_mol": 472.1}
{"bond": "C-H", "radicals_formed": "Clc1cccnc1Cc1c[c]ccc1 + hydrogen atom ([H])", "bond_dissociation_enthalpy_kj_per_mol": 470.5}
{"bond": "C-H", "radicals_formed": "Clc1cccnc1Cc1cc[c]cc1 + hydrogen atom ([H])", "bond_dissociation_enthalpy_kj_per_mol": 472.1}

### Clc1cccnc1Cl

{"bond": "C-Cl", "radicals_formed": "chlorine atom ([Cl]) + Clc1[c]cccn1", "bond_dissociation_enthalpy_kj_per_mol": 400.5}
{"bond": "C-Cl", "radicals_formed": "Clc1[c]nccc1 + chlorine atom ([Cl])", "bond_dissociation_enthalpy_kj_per_mol": 385.1}
{"bond": "C-H", "radicals_formed": "Clc1[c]ccnc1Cl + hydrogen atom ([H])", "bond_dissociation_enthalpy_kj_per_mol": 477.6}
{"bond": "C-H", "radicals_formed": "Clc1c[c]cnc1Cl + hydrogen atom ([H])", "bond_dissociation_enthalpy_kj_per_mol": 477.8}
{"bond": "C-H", "radicals_formed": "Clc1cc[c]nc1Cl + hydrogen atom ([H])", "bond_dissociation_enthalpy_kj_per_mol": 455.9}

### FC(F)(F)c1cccnc1C(F)(F)F

{"bond": "C-F", "radicals_formed": "fluorine atom ([F]) + F[C](F)c1cccnc1C(F)(F)F", "bond_dissociation_enthalpy_kj_per_mol": 491.5}
{"bond": "C-C", "radicals_formed": "F[C](F)F + FC(F)(F)c1[c]cccn1", "bond_dissociation_enthalpy_kj_per_mol": 437.7}
{"bond": "C-C", "radicals_formed": "FC(F)(F)c1[c]nccc1 + F[C](F)F", "bond_dissociation_enthalpy_kj_per_mol": 413.0}
{"bond": "C-F", "radicals_formed": "F[C](F)c1ncccc1C(F)(F)F + fluorine atom ([F])", "bond_dissociation_enthalpy_kj_per_mol": 487.8}
{"bond": "C-H", "radicals_formed": "FC(F)(F)c1[c]ccnc1C(F)(F)F + hydrogen atom ([H])", "bond_dissociation_enthalpy_kj_per_mol": 476.9}
{"bond": "C-H", "radicals_formed": "FC(F)(F)c1c[c]cnc1C(F)(F)F + hydrogen atom ([H])", "bond_dissociation_enthalpy_kj_per_mol": 478.8}
{"bond": "C-H", "radicals_formed": "FC(F)(F)c1cc[c]nc1C(F)(F)F + hydrogen atom ([H])", "bond_dissociation_enthalpy_kj_per_mol": 454.8}